## Conformers (calculated, gas phase, atoms numbered as in the SMILES, hydrogens last, machine-learned potential, ±0.4 kJ/mol)

### CC(=O)Nc1cccc(C(C)(C)C)n1

{"conformer": "1", "shape": "C1-C2-N4-C5 178°; C2-N4-C5-C6 0°; C8-C9-C10-C11 121°", "relative_energy_kj_per_mol": 0.00}
{"conformer": "2", "shape": "C1-C2-N4-C5 0°; C2-N4-C5-C6 180°; C8-C9-C10-C11 121°", "relative_energy_kj_per_mol": 13.79}
{"conformer": "3", "shape": "C1-C2-N4-C5 0°; C2-N4-C5-C6 0°; C8-C9-C10-C11 0°", "relative_energy_kj_per_mol": 19.00}

### CC(=O)Nc1cccc(C2CC2)n1

{"conformer": "1", "shape": "C1-C2-N4-C5 179°; C2-N4-C5-C6 0°; C8-C9-C10-C11 -35°", "relative_energy_kj_per_mol": 0.00}
{"conformer": "2", "shape": "C1-C2-N4-C5 178°; C2-N4-C5-C6 1°; C8-C9-C10-C11 -136°", "relative_energy_kj_per_mol": 8.00}
{"conformer": "3", "shape": "C1-C2-N4-C5 0°; C2-N4-C5-C6 -4°; C8-C9-C10-C11 146°", "relative_energy_kj_per_mol": 11.86}
{"conformer": "4", "shape": "C1-C2-N4-C5 2°; C2-N4-C5-C6 -170°; C8-C9-C10-C11 -35°", "relative_energy_kj_per_mol": 15.34}

### CC(=O)Nc1cccc(Cc2ccccc2)n1

{"conformer": "1", "shape": "C1-C2-N4-C5 -178°; C2-N4-C5-C6 1°; C8-C9-C10-C11 65°; C9-C10-C11-C12 -115°", "relative_energy_kj_per_mol": 0.00}
{"conformer": "2", "shape": "C1-C2-N4-C5 176°; C2-N4-C5-C6 1°; C8-C9-C10-C11 -108°; C9-C10-C11-C12 78°", "relative_energy_kj_per_mol": 0.27}
{"conformer": "3", "shape": "C1-C2-N4-C5 177°; C2-N4-C5-C6 0°; C8-C9-C10-C11 -107°; C9-C10-C11-C12 -110°", "relative_energy_kj_per_mol": 0.59}
{"conformer": "4", "shape": "C1-C2-N4-C5 -177°; C2-N4-C5-C6 -1°; C8-C9-C10-C11 107°; C9-C10-C11-C12 115°", "relative_energy_kj_per_mol": 0.71}
{"conformer": "5", "shape": "C1-C2-N4-C5 0°; C2-N4-C5-C6 179°; C8-C9-C10-C11 -9°; C9-C10-C11-C12 -85°", "relative_energy_kj_per_mol": 13.60}

### CC(=O)Nc1cccc(Cl)n1

{"conformer": "1", "shape": "C1-C2-N4-C5 178°; C2-N4-C5-C6 1°", "relative_energy_kj_per_mol": 0.00}
{"conformer": "2", "shape": "C1-C2-N4-C5 1°; C2-N4-C5-C6 179°", "relative_energy_kj_per_mol": 15.50}
{"conformer": "3", "shape": "C1-C2-N4-C5 0°; C2-N4-C5-C6 -1°", "relative_energy_kj_per_mol": 21.30}

### CC(=O)Nc1cccc(F)n1

{"conformer": "1", "shape": "C1-C2-N4-C5 -178°; C2-N4-C5-C6 -1°", "relative_energy_kj_per_mol": 0.00}
{"conformer": "2", "shape": "C1-C2-N4-C5 0°; C2-N4-C5-C6 -180°", "relative_energy_kj_per_mol": 15.18}
{"conformer": "3", "shape": "C1-C2-N4-C5 -1°; C2-N4-C5-C6 1°", "relative_energy_kj_per_mol": 20.65}

### CC(=O)Nc1cccc(NC(C)=O)n1

{"conformer": "1", "shape": "C1-C2-N4-C5 178°; C2-N4-C5-C6 1°; C8-C9-N10-C11 1°; C9-N10-C11-C12 178°", "relative_energy_kj_per_mol": 0.00}
{"conformer": "2", "shape": "C1-C2-N4-C5 179°; C2-N4-C5-C6 0°; C8-C9-N10-C11 -2°; C9-N10-C11-C12 -178°", "relative_energy_kj_per_mol": 0.06}
{"conformer": "3", "shape": "C1-C2-N4-C5 0°; C2-N4-C5-C6 -179°; C8-C9-N10-C11 0°; C9-N10-C11-C12 178°", "relative_energy_kj_per_mol": 14.26}
{"conformer": "4", "shape": "C1-C2-N4-C5 -178°; C2-N4-C5-C6 -1°; C8-C9-N10-C11 0°; C9-N10-C11-C12 0°", "relative_energy_kj_per_mol": 17.28}
{"conformer": "5", "shape": "C1-C2-N4-C5 -178°; C2-N4-C5-C6 -1°; C8-C9-N10-C11 -180°; C9-N10-C11-C12 178°", "relative_energy_kj_per_mol": 28.48}